Computed isomers (isolated molecules, 298.15 K)

C6H13O4P (±0.2 kcal/mol):

| isomer | ΔH relative to the lowest isomer listed (kcal/mol) |
| --- | --- |
| CO[C@@H]1CCC[C@H]1P(=O)(O)O | 0.4 |
| CO[C@@H]1CCC[C@@H]1P(=O)(O)O | 0.0 |

C10H12O2S (±0.2 kcal/mol):

| isomer | ΔH relative to the lowest isomer listed (kcal/mol) |
| --- | --- |
| C[S@@](=O)C/C(O)=C\c1ccccc1 | 1.9 |
| C[S@@](=O)C/C(O)=C/c1ccccc1 | 0.0 |

C6H8N2O3S (±0.2 kcal/mol):

| isomer | ΔH relative to the lowest isomer listed (kcal/mol) |
| --- | --- |
| CS(=O)(=O)CC(=O)/N=C\CC#N | 0.5 |
| CS(=O)(=O)CC(=O)/N=C/CC#N | 0.0 |

C15H21N7O2 (±1 kcal/mol):

| isomer | ΔH relative to the lowest isomer listed (kcal/mol) |
| --- | --- |
| CO[C@@H]1C[C@H]1/N=C/c1ncnc(CNc2nnno2)c1C(C)(C)C | 39.1 |
| CC1CCN(C(=O)Nc2cnnnc2CCCc2cnno2)CC1 | 0.0 |

C6H6ClNO (±0.19 kcal/mol):

| isomer | ΔH relative to the lowest isomer listed (kcal/mol) |
| --- | --- |
| C#C/C=N\C(=O)CCCl | 0.4 |
| C#C/C=N/C(=O)CCCl | 0.0 |

C5H7NO4 (±0.2 kcal/mol):

| isomer | ΔH relative to the lowest isomer listed (kcal/mol) |
| --- | --- |
| NC(=O)[C@@H](O)/C=C/C(=O)O | 2.9 |
| NC(=O)[C@@H](O)/C=C\C(=O)O | 0.0 |

C11H24N4O2Si (±0.3 kcal/mol):

| isomer | ΔH relative to the lowest isomer listed (kcal/mol) |
| --- | --- |
| C[Si](C)(C)[C@@]12CCCN[C@@]1([N+](=O)[O-])[C@@H](N)CNC2 | 7.1 |
| C[Si](C)(C)[C@@]12CCCN[C@@]1([N+](=O)[O-])[C@H](N)CNC2 | 5.2 |
| C[Si](C)(C)[C@@]12CCCN[C@]1([N+](=O)[O-])[C@@H](N)CNC2 | 4.8 |
| C[Si](C)(C)[C@@]12CCCN[C@]1([N+](=O)[O-])[C@H](N)CNC2 | 0.0 |

C11H18N4S2 (±0.7 kcal/mol):

| isomer | ΔH relative to the lowest isomer listed (kcal/mol) |
| --- | --- |
| CS[C@@]1(Sc2ccc(N)nn2)N[C@H]1C(C)(C)C | 9.7 |
| CN[C@@H]1CC[C@@H](SC)C[C@@H]1/N=N/c1nccs1 | 3.8 |
| Cc1nncnc1C[C@@H]1SC[C@](C)(N(C)C)S1 | 0.7 |
| N[C@@H]1CC[C@H]2C[C@@]2(CCc2nnsn2)[C@@H](S)C1 | 0.0 |